## Conformers, computed (isolated molecules, atoms numbered as in the SMILES, hydrogens last, ±0.4 kJ/mol)

### C[C@@H]1O[C@@H]1C1CCC1

| conformer | shape | energy above the lowest (kJ/mol) |
| --- | --- | --- |
| 1 | O3-C4-C5-C6 -165° | 0.00 |
| 2 | O3-C4-C5-C6 -26° | 1.46 |
| 3 | O3-C4-C5-C6 86° | 3.14 |
| 4 | O3-C4-C5-C6 95° | 7.09 |
| 5 | O3-C4-C5-C6 -123° | 14.80 |

### C[C@@H]1O[C@@H]1CCO

| conformer | shape | energy above the lowest (kJ/mol) |
| --- | --- | --- |
| 1 | O3-C4-C5-C6 57°; C4-C5-C6-O7 -72°; C5-C6-O7-H17 46°; hydrogen bond O7-H···O3 2.04 Å | 0.00 |
| 2 | O3-C4-C5-C6 77°; C4-C5-C6-O7 66°; C5-C6-O7-H17 -173° | 6.12 |
| 3 | O3-C4-C5-C6 58°; C4-C5-C6-O7 57°; C5-C6-O7-H17 -80° | 6.81 |
| 4 | O3-C4-C5-C6 -167°; C4-C5-C6-O7 64°; C5-C6-O7-H17 -179° | 7.16 |

### C[C@@H]1O[C@H]1CCO

| conformer | shape | energy above the lowest (kJ/mol) |
| --- | --- | --- |
| 1 | O3-C4-C5-C6 34°; C4-C5-C6-O7 -67°; C5-C6-O7-H17 53°; hydrogen bond O7-H···O3 2.00 Å | 0.00 |
| 2 | O3-C4-C5-C6 -64°; C4-C5-C6-O7 70°; C5-C6-O7-H17 -42°; hydrogen bond O7-H···O3 2.06 Å | 0.49 |
| 3 | O3-C4-C5-C6 -75°; C4-C5-C6-O7 -65°; C5-C6-O7-H17 173° | 5.26 |
| 4 | O3-C4-C5-C6 -68°; C4-C5-C6-O7 -61°; C5-C6-O7-H17 83° | 6.73 |
| 5 | O3-C4-C5-C6 -74°; C4-C5-C6-O7 -179°; C5-C6-O7-H17 -176° | 7.88 |

### C[C@@H]1O[C@@H]1CO

| conformer | shape | energy above the lowest (kJ/mol) |
| --- | --- | --- |
| 1 | O3-C4-C5-O6 72°; C4-C5-O6-H14 -58° | 0.00 |
| 2 | O3-C4-C5-O6 -24°; C4-C5-O6-H14 32°; hydrogen bond O6-H···O3 2.14 Å | 0.40 |
| 3 | O3-C4-C5-O6 -160°; C4-C5-O6-H14 -169° | 6.10 |
| 4 | O3-C4-C5-O6 91°; C4-C5-O6-H14 -177° | 8.62 |

### C[C@@H]1O[C@H]1CO

| conformer | shape | energy above the lowest (kJ/mol) |
| --- | --- | --- |
| 1 | O3-C4-C5-O6 40°; C4-C5-O6-H14 -48°; hydrogen bond O6-H···O3 2.28 Å | 0.00 |
| 2 | O3-C4-C5-O6 -71°; C4-C5-O6-H14 57° | 3.20 |
| 3 | O3-C4-C5-O6 165°; C4-C5-O6-H14 -63° | 9.55 |
| 4 | O3-C4-C5-O6 163°; C4-C5-O6-H14 170° | 10.88 |
| 5 | O3-C4-C5-O6 -86°; C4-C5-O6-H14 177° | 12.76 |

### C[C@@H]1O[C@@H]1Cc1ccccc1

| conformer | shape | energy above the lowest (kJ/mol) |
| --- | --- | --- |
| 1 | O3-C4-C5-C6 -162°; C4-C5-C6-C7 98° | 0.00 |
| 2 | O3-C4-C5-C6 81°; C4-C5-C6-C7 -62° | 0.41 |
| 3 | O3-C4-C5-C6 78°; C4-C5-C6-C7 -74° | 0.64 |